Calculated conformers (isolated molecules, atoms numbered as in the SMILES, hydrogens last, ±0.1 kcal/mol)

**C#CCCC(N)(O)O**

| conformer | shape | energy above the lowest (kcal/mol) |
| --- | --- | --- |
| 1 | C2-C3-C4-C5 -69°; C3-C4-C5-N6 68°; C4-C5-N6-H14 -56°; C4-C5-O7-H16 -169°; C4-C5-O8-H17 165° | 0.00 |
| 2 | C2-C3-C4-C5 180°; C3-C4-C5-N6 180°; C4-C5-N6-H14 -59°; C4-C5-O7-H16 -168°; C4-C5-O8-H17 167° | 0.28 |
| 3 | C2-C3-C4-C5 62°; C3-C4-C5-N6 171°; C4-C5-N6-H14 157°; C4-C5-O7-H16 47°; C4-C5-O8-H17 -172° | 0.36 |
| 4 | C2-C3-C4-C5 -71°; C3-C4-C5-N6 66°; C4-C5-N6-H14 -35°; C4-C5-O7-H16 71°; C4-C5-O8-H17 163° | 0.74 |
| 5 | C2-C3-C4-C5 179°; C3-C4-C5-N6 -64°; C4-C5-N6-H14 -56°; C4-C5-O7-H16 -172°; C4-C5-O8-H17 165° | 1.09 |

**Nc1ncnc(C(F)F)c1S(N)(=O)=O**

| conformer | shape | energy above the lowest (kcal/mol) |
| --- | --- | --- |
| 1 | H15-N1-C2-N3 -7°; N5-C6-C7-F8 -4°; C6-C10-S11-N12 -86°; C10-S11-N12-H19 87°; hydrogen bond N1-H···O14 1.93 Å | 0.00 |
| 2 | H15-N1-C2-N3 5°; N5-C6-C7-F8 -103°; C6-C10-S11-N12 -41°; C10-S11-N12-H19 73°; hydrogen bond N1-H···O13 1.91 Å | 0.84 |
| 3 | H15-N1-C2-N3 -6°; N5-C6-C7-F8 -136°; C6-C10-S11-N12 -81°; C10-S11-N12-H19 94°; hydrogen bond N1-H···O13 1.89 Å | 1.38 |
| 4 | H15-N1-C2-N3 6°; N5-C6-C7-F8 14°; C6-C10-S11-N12 -37°; C10-S11-N12-H19 112°; hydrogen bond N1-H···O13 1.95 Å | 3.55 |

**C=CCc1ccc(CC(C)=O)o1**

| conformer | shape | energy above the lowest (kcal/mol) |
| --- | --- | --- |
| 1 | C1-C2-C3-C4 -119°; C2-C3-C4-C5 -112°; C6-C7-C8-C9 94°; C7-C8-C9-C10 41° | 0.00 |
| 2 | C1-C2-C3-C4 119°; C2-C3-C4-C5 -115°; C6-C7-C8-C9 116°; C7-C8-C9-C10 -37° | 0.11 |
| 3 | C1-C2-C3-C4 6°; C2-C3-C4-C5 -102°; C6-C7-C8-C9 98°; C7-C8-C9-C10 72° | 0.15 |
| 4 | C1-C2-C3-C4 118°; C2-C3-C4-C5 -13°; C6-C7-C8-C9 -92°; C7-C8-C9-C10 -42° | 0.16 |
| 5 | C1-C2-C3-C4 -121°; C2-C3-C4-C5 -113°; C6-C7-C8-C9 -93°; C7-C8-C9-C10 -44° | 0.27 |

**Oc1cc(SCc2ncn[nH]2)cc2c(C(F)F)cccc12**

| conformer | shape | energy above the lowest (kcal/mol) |
| --- | --- | --- |
| 1 | H22-O1-C2-C3 0°; C3-C4-S5-C6 -158°; C4-S5-C6-C7 71°; S5-C6-C7-N8 87°; C13-C14-C15-F16 -57° | 0.00 |
| 2 | H22-O1-C2-C3 0°; C3-C4-S5-C6 -166°; C4-S5-C6-C7 -72°; S5-C6-C7-N8 145°; C13-C14-C15-F16 70° | 0.34 |
| 3 | H22-O1-C2-C3 4°; C3-C4-S5-C6 -15°; C4-S5-C6-C7 -58°; S5-C6-C7-N8 144°; C13-C14-C15-F16 -60° | 0.57 |

**CC(=O)OCC(=O)N(C)CS(C)(=O)=O**

| conformer | shape | energy above the lowest (kcal/mol) |
| --- | --- | --- |
| 1 | C1-C2-O4-C5 -174°; C2-O4-C5-C6 68°; O4-C5-C6-O7 12°; C5-C6-N8-C9 4°; C6-N8-C10-S11 -94° | 0.00 |
| 2 | C1-C2-O4-C5 173°; C2-O4-C5-C6 -72°; O4-C5-C6-O7 -8°; C5-C6-N8-C9 -1°; C6-N8-C10-S11 -100° | 1.39 |
| 3 | C1-C2-O4-C5 -172°; C2-O4-C5-C6 75°; O4-C5-C6-O7 0°; C5-C6-N8-C9 -7°; C6-N8-C10-S11 93° | 1.70 |
| 4 | C1-C2-O4-C5 -179°; C2-O4-C5-C6 -172°; O4-C5-C6-O7 -122°; C5-C6-N8-C9 3°; C6-N8-C10-S11 -99° | 3.07 |
| 5 | C1-C2-O4-C5 171°; C2-O4-C5-C6 -72°; O4-C5-C6-O7 -8°; C5-C6-N8-C9 177°; C6-N8-C10-S11 -102° | 3.30 |

**C=C[C@H](C#CC)O/C=C\c1ccc(C)cc1**

| conformer | shape | energy above the lowest (kcal/mol) |
| --- | --- | --- |
| 1 | C1-C2-C3-C4 -4°; C2-C3-O7-C8 66°; C3-O7-C8-C9 -174°; C8-C9-C10-C11 -4° | 0.00 |
| 2 | C1-C2-C3-C4 -5°; C2-C3-O7-C8 -167°; C3-O7-C8-C9 -177°; C8-C9-C10-C11 2° | 0.12 |
| 3 | C1-C2-C3-C4 -7°; C2-C3-O7-C8 -169°; C3-O7-C8-C9 171°; C8-C9-C10-C11 5° | 0.17 |
| 4 | C1-C2-C3-C4 -5°; C2-C3-O7-C8 -166°; C3-O7-C8-C9 -169°; C8-C9-C10-C11 1° | 0.18 |
| 5 | C1-C2-C3-C4 -119°; C2-C3-O7-C8 -172°; C3-O7-C8-C9 -172°; C8-C9-C10-C11 -2° | 0.58 |